Effects of one substituent, calculated (gas phase, 298.15 K, machine-learned potential, ±0.02 eV):

Bond dissociation enthalpy:

| substituent | molecule | product | bond dissociation enthalpy (eV) |
| --- | --- | --- | --- |
| vinyl | C=CCC#CCC(C)=O | [CH2]C=C + [C]#CCC(C)=O | 4.788 |
| ethynyl | C#CCC#CCC(C)=O | C#C[CH2] + [C]#CCC(C)=O | 4.827 |
| cyano | CC(=O)CC#CCC#N | [C]#CCC(C)=O + [CH2]C#N | 4.960 |
| formyl | CC(=O)CC#CCC=O | [C]#CCC(C)=O + [CH2]C=O | 5.057 |
| acetamido | CC(=O)CC#CCNC(C)=O | [C]#CCC(C)=O + [CH2]NC(C)=O | 5.058 |
| methylthio | CSCC#CCC(C)=O | [CH2]SC + [C]#CCC(C)=O | 5.071 |
| mercapto | CC(=O)CC#CCS | [C]#CCC(C)=O + [CH2]S | 5.085 |
| acetyl | CC(=O)CC#CCC(C)=O | [CH2]C(C)=O + [C]#CCC(C)=O | 5.150 |
| methoxy | COCC#CCC(C)=O | [CH2]OC + [C]#CCC(C)=O | 5.191 |
| chloro | CC(=O)CC#CCCl | [C]#CCC(C)=O + [CH2]Cl | 5.229 |
| cyclopropyl | CC(=O)CC#CCC1CC1 | [C]#CCC(C)=O + [CH2]C1CC1 | 5.312 |
| bromo | CC(=O)CC#CCBr | [C]#CCC(C)=O + [CH2]Br | 5.317 |
| methyl | CCC#CCC(C)=O | [CH2]C + [C]#CCC(C)=O | 5.407 |
| ethyl | CCCC#CCC(C)=O | [CH2]CC + [C]#CCC(C)=O | 5.439 |
| H | CC#CCC(C)=O | [CH3] + [C]#CCC(C)=O | 5.467 |
| isopropyl | CC(=O)CC#CCC(C)C | [C]#CCC(C)=O + [CH2]C(C)C | 5.470 |
| trifluoromethyl | CC(=O)CC#CCC(F)(F)F | [C]#CCC(C)=O + [CH2]C(F)(F)F | 5.472 |
| tert-butyl | CC(=O)CC#CCC(C)(C)C | [C]#CCC(C)=O + [CH2]C(C)(C)C | 5.507 |
| benzyl | CC(=O)CC#CCCc1ccccc1 | [C]#CCC(C)=O + [CH2]Cc1ccccc1 | 5.525 |
| methylsulfonyl | CC(=O)CC#CCS(C)(=O)=O | [C]#CCC(C)=O + [CH2]S(C)(=O)=O | 5.527 |

| substituent | molecule | product | bond dissociation enthalpy (eV) |
| --- | --- | --- | --- |
| phenyl | CCc1cccc(-c2ccccc2)n1 | CCc1cc[c]c(-c2ccccc2)n1 + [H] | 4.855 |
| isopropyl | CCc1cccc(C(C)C)n1 | CCc1cc[c]c(C(C)C)n1 + [H] | 4.903 |
| vinyl | C=Cc1cccc(CC)n1 | C=Cc1[c]ccc(CC)n1 + [H] | 4.904 |
| aminomethyl | CCc1cccc(CN)n1 | CCc1cc[c]c(CN)n1 + [H] | 4.906 |
| benzyl | CCc1cccc(Cc2ccccc2)n1 | CCc1cc[c]c(Cc2ccccc2)n1 + [H] | 4.907 |
| cyclopropyl | CCc1cccc(C2CC2)n1 | CCc1cc[c]c(C2CC2)n1 + [H] | 4.911 |
| H | 2-ethylpyridine (CCc1ccccn1) | CCc1cc[c]cn1 + [H] | 4.921 |
| methylthio | CCc1cccc(SC)n1 | CCc1cc[c]c(SC)n1 + [H] | 4.937 |
| mercapto | CCc1cccc(S)n1 | CCc1cc[c]c(S)n1 + [H] | 4.938 |
| ethynyl | C#Cc1cccc(CC)n1 | C#Cc1[c]ccc(CC)n1 + [H] | 4.951 |
| acetamido | CCc1cccc(NC(C)=O)n1 | CCc1cc[c]c(NC(C)=O)n1 + [H] | 4.966 |
| bromo | CCc1cccc(Br)n1 | CCc1cc[c]c(Br)n1 + [H] | 4.971 |
| trifluoromethyl | CCc1cccc(C(F)(F)F)n1 | CCc1cc[c]c(C(F)(F)F)n1 + [H] | 4.975 |
| chloro | CCc1cccc(Cl)n1 | CCc1cc[c]c(Cl)n1 + [H] | 4.979 |
| methoxy | CCc1cccc(OC)n1 | CCc1cc[c]c(OC)n1 + [H] | 4.983 |
| hydroxy | CCc1cccc(O)n1 | CCc1cc[c]c(O)n1 + [H] | 4.991 |
| formyl | CCc1cccc(C=O)n1 | CCc1cc[c]c(C=O)n1 + [H] | 5.004 |
| nitro | CCc1cccc([N+](=O)[O-])n1 | CCc1cc[c]c([N+](=O)[O-])n1 + [H] | 5.010 |
| carboxy | CCc1cccc(C(=O)O)n1 | CCc1cc[c]c(C(=O)O)n1 + [H] | 5.035 |
| methylsulfonyl | CCc1cccc(S(C)(=O)=O)n1 | CCc1cc[c]c(S(C)(=O)=O)n1 + [H] | 5.038 |

Proton affinity:

| substituent | molecule | product | proton affinity (eV) |
| --- | --- | --- | --- |
| trifluoromethoxy | O=C(Br)COC(F)(F)F | [OH+]=C(Br)COC(F)(F)F | 7.488 |
| cyanomethyl | N#CCCC(=O)Br | N#CCCC(=[OH+])Br | 7.578 |
| H | CC(=O)Br | CC(=[OH+])Br | 7.668 |
| carbamoyl | NC(=O)CC(=O)Br | NC(=O)CC(=[OH+])Br | 7.755 |
| vinyl | C=CCC(=O)Br | C=CCC(=[OH+])Br | 7.898 |
| 4-chlorophenyl | O=C(Br)Cc1ccc(Cl)cc1 | [OH+]=C(Br)Cc1ccc(Cl)cc1 | 7.963 |
| 4-fluorophenyl | O=C(Br)Cc1ccc(F)cc1 | [OH+]=C(Br)Cc1ccc(F)cc1 | 7.970 |
| isopropenyl | C=C(C)CC(=O)Br | C=C(C)CC(=[OH+])Br | 7.992 |
| propargyl | C#CCCC(=O)Br | C#CCCC(=[OH+])Br | 8.010 |
| propynyl | CC#CCC(=O)Br | CC#CCC(=[OH+])Br | 8.024 |
| formyl | O=CCC(=O)Br | O=CCC(=[OH+])Br | 8.077 |
| phenyl | O=C(Br)Cc1ccccc1 | [OH+]=C(Br)Cc1ccccc1 | 8.079 |
| dimethylphosphino | CP(C)CC(=O)Br | CP(C)CC(=[OH+])Br | 8.144 |
| dihydroxyboryl | O=C(Br)CB(O)O | OB(O)CC(=[OH+])Br | 8.165 |